Calculated heats of reaction (isolated molecules, 298.15 K, ±0.7 kcal/mol)

reaction: type | reaction enthalpy (kcal/mol)
- CC=NOC(=O)C[Si](C)(C)C + hydrogen ([H][H]) -> CCNOC(=O)C[Si](C)(C)C: hydrogenation of the C=N bond | -19.0
- CC=NOC(=O)C[Si](C)(C)C + methane (C) -> CC=NOC(C)=O + C[Si](C)(C)C: exchange of groups with methane | 3.6